Computed positions (nm) and forces (kJ/mol/nm, ±9), distorted molecules. Atoms in the order of the SMILES, hydrogens last

C[C@@H](CC(N)=O)OC(=O)Cc1ccncc1:

Energy above the relaxed shape: 44.3 kJ/mol

C1: at (0.2739, -0.0735, -0.0481); force (155, -2077, 1902)
C2: at (0.1986, -0.0471, 0.0835); force (382, 1099, -724)
C3: at (0.2128, 0.1009, 0.1280); force (-952, -1059, 718)
C4: at (0.1748, 0.1989, 0.0211); force (1975, 1459, -484)
N5: at (0.0464, 0.2132, -0.0077); force (-2796, -1513, 293)
O6: at (0.2588, 0.2712, -0.0332); force (-144, -614, 342)
O7: at (0.0577, -0.0719, 0.0647); force (111, -30, 83)
C8: at (0.0176, -0.1992, 0.0682); force (868, -1153, 156)
O9: at (0.0905, -0.2955, 0.0900); force (-1116, 1493, -293)
C10: at (-0.1315, -0.2094, 0.0416); force (144, -151, 196)
C11: at (-0.1934, -0.0872, -0.0188); force (357, -561, 663)
C12: at (-0.1798, -0.0613, -0.1508); force (31, 1050, -3632)
C13: at (-0.2322, 0.0600, -0.2073); force (155, -597, 1433)
N14: at (-0.2967, 0.1525, -0.1327); force (727, -666, -1254)
C15: at (-0.3079, 0.1231, -0.0041); force (-906, 1196, 746)
C16: at (-0.2589, 0.0088, 0.0550); force (-570, -26, 1883)
H17: at (0.2619, -0.1824, -0.0714); force (172, 973, -44)
H18: at (0.2396, -0.0129, -0.1248); force (-808, 1013, -1429)
H19: at (0.3791, -0.0516, -0.0342); force (176, -57, 92)
H20: at (0.2340, -0.1124, 0.1608); force (163, -318, 375)
H21: at (0.3146, 0.1153, 0.1592); force (484, 246, -237)
H22: at (0.1520, 0.1196, 0.2191); force (112, -231, -541)
H23: at (-0.0211, 0.1389, 0.0215); force (928, 1124, -408)
H24: at (0.0181, 0.2722, -0.0846); force (272, -71, 146)
H25: at (-0.1778, -0.2324, 0.1365); force (-139, -60, 324)
H26: at (-0.1438, -0.2975, -0.0200); force (-118, -89, -221)
H27: at (-0.1302, -0.1295, -0.2242); force (-356, 466, 956)
H28: at (-0.2184, 0.0836, -0.3117); force (-46, -106, -90)
H29: at (-0.3625, 0.2008, 0.0540); force (516, -830, -228)
H30: at (-0.2769, -0.0058, 0.1632); force (224, 91, -721)

Bond to hydrogen, length, relaxed length, force on H away from its neighbour:
C1–H17 0.1120 0.1087 -955
C1–H18 0.1036 0.1089 1918
C1–H19 0.1084 0.1089 171
C2–H20 0.1072 0.1090 518
C3–H21 0.1074 0.1088 423
C3–H22 0.1111 0.1090 -544
N5–H23 0.1045 0.1004 -1512
N5–H24 0.1010 0.1005 -229
C10–H25 0.1081 0.1091 357
C10–H26 0.1082 0.1089 212
C12–H27 0.1118 0.1082 -1070
C13–H28 0.1079 0.1082 58
C15–H29 0.1113 0.1082 -951
C16–H30 0.1107 0.1081 -753

CC(C)(C)[C@@H]1C(=O)NC(=O)[C@@H]1OC(F)(F)F:

Energy above the relaxed shape: 68.9 kJ/mol

C1: at (-0.0274, -0.1403, -0.1467); force (758, -734, 1594)
C2: at (-0.0171, -0.1251, 0.0072); force (-732, -1457, 423)
C3: at (0.1254, -0.1588, 0.0570); force (-1637, 1088, 1367)
C4: at (-0.1107, -0.2366, 0.0716); force (-1334, 3269, -723)
C5: at (-0.0649, 0.0122, 0.0599); force (1431, -342, -25)
C6: at (-0.1965, 0.0668, 0.0037); force (3777, 1859, 1950)
O7: at (-0.2903, 0.0088, -0.0288); force (-3932, -2491, -1612)
N8: at (-0.1882, 0.2045, 0.0149); force (958, 581, 65)
C9: at (-0.0637, 0.2506, 0.0530); force (927, 2577, 614)
O10: at (-0.0336, 0.3677, 0.0828); force (-910, -2650, -726)
C11: at (0.0343, 0.1311, 0.0509); force (-1814, 84, -2115)
O12: at (0.0986, 0.1296, -0.0818); force (-818, -36, 1259)
C13: at (0.2183, 0.1918, -0.0904); force (-454, -1524, 1740)
F14: at (0.3075, 0.1392, -0.0027); force (-185, 223, 176)
F15: at (0.2118, 0.3191, -0.0676); force (84, 1200, 39)
F16: at (0.2620, 0.1653, -0.2069); force (952, 121, -2316)
H17: at (0.0003, -0.2425, -0.1717); force (3, -47, -89)
H18: at (0.0382, -0.0741, -0.1955); force (793, 743, -625)
H19: at (-0.1254, -0.1228, -0.1801); force (-1325, 186, -393)
H20: at (0.1496, -0.2580, 0.0328); force (294, -1273, -382)
H21: at (0.1935, -0.0932, 0.0124); force (1262, 857, -613)
H22: at (0.1336, -0.1478, 0.1681); force (-142, -62, -781)
H23: at (-0.2175, -0.2133, 0.0420); force (1101, -507, 287)
H24: at (-0.1052, -0.2305, 0.1788); force (114, -139, 515)
H25: at (-0.0817, -0.3298, 0.0368); force (445, -1716, -552)
H26: at (-0.0789, -0.0010, 0.1680); force (-280, 86, -84)
H27: at (-0.2650, 0.2657, -0.0038); force (-263, 212, -30)
H28: at (0.1069, 0.1406, 0.1257); force (923, -105, 1037)

Bond to hydrogen, length, relaxed length, force on H away from its neighbour:
C1–H17 0.1088 0.1090 65
C1–H18 0.1052 0.1087 1252
C1–H19 0.1050 0.1089 1393
C3–H20 0.1049 0.1090 1359
C3–H21 0.1045 0.1087 1621
C3–H22 0.1119 0.1093 -792
C4–H23 0.1132 0.1088 -1218
C4–H24 0.1075 0.1092 511
C4–H25 0.1036 0.1090 1853
C5–H26 0.1098 0.1098 -57
N8–H27 0.1000 0.1006 337
C11–H28 0.1047 0.1086 1372

C=CC/C(Cc1ccc(F)cc1)=N/C:

Energy above the relaxed shape: 204.0 kJ/mol

C1: at (-0.0693, -0.3357, 0.1071); force (-1035, 2464, 242)
C2: at (0.0363, -0.2656, 0.1344); force (3970, -546, 45)
C3: at (0.0409, -0.1184, 0.1574); force (3641, -510, 2965)
C4: at (0.1331, -0.0415, 0.0605); force (-8826, -4055, -1962)
C5: at (0.0691, -0.0378, -0.0748); force (-783, -836, -616)
C6: at (-0.0477, 0.0506, -0.0778); force (-340, 4826, 1779)
C7: at (-0.1627, 0.0323, -0.1466); force (-2211, -2692, -983)
C8: at (-0.2723, 0.1187, -0.1508); force (-10, 1217, 591)
C9: at (-0.2541, 0.2404, -0.0838); force (-4055, 580, -1681)
F10: at (-0.3565, 0.3376, -0.0821); force (743, -1456, -403)
C11: at (-0.1464, 0.2794, -0.0187); force (3382, -4010, -5)
C12: at (-0.0435, 0.1814, -0.0116); force (1537, -472, -278)
N13: at (0.2397, -0.0066, 0.0922); force (7502, 3077, 2253)
C14: at (0.3189, 0.0642, -0.0054); force (3126, -512, 1444)
H15: at (-0.0734, -0.4319, 0.0826); force (193, -3672, -616)
H16: at (-0.1594, -0.2830, 0.1030); force (-1482, 582, -97)
H17: at (0.1373, -0.3228, 0.1385); force (-1535, 1172, -65)
H18: at (-0.0561, -0.0829, 0.1672); force (-1682, 999, -132)
H19: at (0.0961, -0.1048, 0.2627); force (-1267, -121, -1952)
H20: at (0.0265, -0.1371, -0.0990); force (654, 121, 155)
H21: at (0.1341, -0.0085, -0.1548); force (546, -24, -338)
H22: at (-0.1817, -0.0699, -0.1850); force (235, 664, -231)
H23: at (-0.3694, 0.0980, -0.1982); force (770, -71, 205)
H24: at (-0.1386, 0.3716, 0.0205); force (310, 2755, 1379)
H25: at (0.0543, 0.2059, 0.0381); force (-1152, -60, -290)
H26: at (0.3946, 0.1280, 0.0490); force (-678, -786, -508)
H27: at (0.3760, -0.0084, -0.0662); force (-161, 292, 259)
H28: at (0.2702, 0.1289, -0.0699); force (-1391, 1072, -1161)

Bond to hydrogen, length, relaxed length, force on H away from its neighbour:
C1–H15 0.0994 0.1080 3699
C1–H16 0.1045 0.1082 1576
C2–H17 0.1161 0.1086 -1914
C3–H18 0.1038 0.1093 1902
C3–H19 0.1197 0.1089 -2316
C5–H20 0.1107 0.1090 -394
C5–H21 0.1072 0.1090 577
C7–H22 0.1108 0.1082 -573
C8–H23 0.1100 0.1079 -755
C11–H24 0.1005 0.1080 3090
C12–H25 0.1124 0.1083 -1144
C14–H26 0.1130 0.1087 -1143
C14–H27 0.1106 0.1091 -417
C14–H28 0.1035 0.1093 2048

N#C[C@@](O)(CCl)C[C@@H]1CO1:

Energy above the relaxed shape: 797.1 kJ/mol

N1: at (-0.1201, -0.1273, -0.2427); force (265, 46, 120)
C2: at (-0.0977, -0.0519, -0.1576); force (-988, 1678, 1464)
C3: at (-0.0869, 0.0517, -0.0394); force (4837, -1439, -4595)
O4: at (0.0329, 0.1559, -0.1069); force (-27174, 15689, -37)
C5: at (-0.2056, 0.1328, -0.0111); force (-413, 1399, 1147)
Cl6: at (-0.3352, 0.0203, 0.0540); force (639, 732, -408)
C7: at (-0.0019, -0.0164, 0.0686); force (-6697, -10839, -7959)
C8: at (0.1151, -0.0894, 0.0157); force (805, -4078, 1986)
C9: at (0.2466, -0.0794, 0.1035); force (-4441, -6842, -13956)
O10: at (0.2152, -0.0270, -0.0501); force (1602, 526, 1901)
H11: at (0.0919, 0.1143, -0.1036); force (24022, -16906, 1356)
H12: at (-0.1674, 0.1977, 0.0781); force (-1259, -595, -1701)
H13: at (-0.2466, 0.1898, -0.1028); force (777, -887, 1708)
H14: at (-0.0777, -0.0929, 0.1232); force (1846, 1432, -1063)
H15: at (0.0153, 0.0476, 0.1236); force (3457, 10705, 9703)
H16: at (0.0881, -0.2006, -0.0178); force (615, 2378, 342)
H17: at (0.2469, -0.0270, 0.1729); force (284, 9114, 10218)
H18: at (0.3045, -0.1615, 0.0953); force (1823, -2109, -225)

Bond to hydrogen, length, relaxed length, force on H away from its neighbour:
O4–H11 0.0723 0.0967 29406
C5–H12 0.1167 0.1087 -2043
C5–H13 0.1155 0.1085 -2070
C7–H14 0.1207 0.1091 -2547
C7–H15 0.0861 0.1091 14842
C8–H16 0.1192 0.1084 -2453
C9–H17 0.0870 0.1083 13647
C9–H18 0.1008 0.1081 2783

CC(=O)O[C@@H](CCCl)OC(F)(F)F:

Energy above the relaxed shape: 133.0 kJ/mol

C1: at (-0.0436, 0.2874, 0.0111); force (672, 1672, 49)
C2: at (-0.0093, 0.1593, -0.0583); force (-2281, 779, 4338)
O3: at (0.0027, 0.1416, -0.1720); force (908, -794, -3215)
O4: at (-0.0211, 0.0633, 0.0409); force (495, -1815, -1146)
C5: at (-0.0026, -0.0773, -0.0102); force (-165, 1508, 3495)
C6: at (0.0885, -0.1455, 0.0873); force (-903, -2799, -207)
C7: at (0.2211, -0.0841, 0.1114); force (1757, -521, 104)
Cl8: at (0.3158, -0.0886, -0.0482); force (-338, 187, 854)
O9: at (-0.1228, -0.1473, -0.0051); force (-1068, 1882, -1748)
C10: at (-0.2081, -0.1110, -0.1123); force (91, -7124, 403)
F11: at (-0.3145, -0.1982, -0.0962); force (1069, 317, -142)
F12: at (-0.2617, -0.0005, -0.1188); force (-273, 4209, 57)
F13: at (-0.1486, -0.1466, -0.2294); force (-341, 888, 843)
H14: at (0.0086, 0.2941, 0.1075); force (338, 97, -504)
H15: at (-0.1473, 0.2953, 0.0470); force (78, -390, -781)
H16: at (-0.0180, 0.3729, -0.0571); force (-329, -694, 853)
H17: at (0.0374, -0.0625, -0.1026); force (811, -184, -2662)
H18: at (0.0344, -0.1514, 0.1815); force (-64, 192, 226)
H19: at (0.0922, -0.2585, 0.0539); force (360, 2103, 466)
H20: at (0.2834, -0.1489, 0.1850); force (-1065, 1385, -1173)
H21: at (0.2129, 0.0229, 0.1407); force (248, -898, -111)

Bond to hydrogen, length, relaxed length, force on H away from its neighbour:
C1–H14 0.1098 0.1087 -276
C1–H15 0.1100 0.1089 -356
C1–H16 0.1123 0.1085 -1121
C5–H17 0.1018 0.1086 2709
C6–H18 0.1088 0.1092 217
C6–H19 0.1179 0.1088 -2136
C7–H20 0.1162 0.1085 -2087
C7–H21 0.1112 0.1086 -911

CS(=O)(=O)/C(O)=C\C(=O)CF:

Energy above the relaxed shape: 458.1 kJ/mol

C1: at (-0.0168, 0.1895, 0.1661); force (10825, -1071, 460)
S2: at (0.0760, 0.1585, 0.0020); force (-17192, 10647, -2048)
O3: at (0.0604, 0.2918, -0.0692); force (-241, -2768, 889)
O4: at (0.1959, 0.1213, 0.0180); force (16118, -6487, 2133)
C5: at (-0.0382, 0.0583, -0.1021); force (-976, 592, -1519)
O6: at (-0.0976, 0.1302, -0.2026); force (545, -1982, 1316)
C7: at (-0.0627, -0.0745, -0.0956); force (4917, 7325, 7940)
C8: at (-0.0052, -0.1437, 0.0091); force (2656, -4273, 5603)
O9: at (0.0458, -0.1115, 0.1235); force (-1764, 602, -3644)
C10: at (0.0059, -0.3006, -0.0119); force (3374, 1851, 5096)
F11: at (-0.0489, -0.3313, -0.1205); force (-2107, -1941, -5349)
H12: at (-0.0992, 0.2176, 0.1384); force (-8547, 3266, -2417)
H13: at (0.0534, 0.2643, 0.2211); force (-1457, -1290, -1019)
H14: at (-0.0112, 0.0931, 0.1998); force (-200, -2101, 1689)
H15: at (-0.0623, 0.2177, -0.1944); force (643, 1553, 97)
H16: at (-0.0998, -0.1142, -0.1664); force (-5041, -5207, -8595)
H17: at (0.1205, -0.3216, -0.0055); force (-1672, 274, -513)
H18: at (-0.0368, -0.3643, 0.0693); force (119, 1013, -119)

Bond to hydrogen, length, relaxed length, force on H away from its neighbour:
C1–H12 0.0914 0.1087 9446
C1–H13 0.1164 0.1089 -2189
C1–H14 0.1023 0.1084 2526
O6–H15 0.0947 0.0976 1683
C7–H16 0.0892 0.1081 11230
C10–H17 0.1167 0.1089 -1720
C10–H18 0.1117 0.1088 -710